Electron affinities of radicals, computed (isolated molecules, 298.15 K, ±2 kJ/mol)

radical: anion; electron affinity (kJ/mol)
[NH]Nc1cc(F)cnn1: [NH-]Nc1cc(F)cnn1; 113.4
N[N]c1cc(F)cnn1: N[N-]c1cc(F)cnn1; 172.8
[NH]Nc1cc(O)cc(C=Cc2nnn[nH]2)c1S(N)(=O)=O: [NH-]Nc1cc(O)cc(C=Cc2nnn[nH]2)c1S(N)(=O)=O; 160.6
N[N]c1cc(O)cc(C=Cc2nnn[nH]2)c1S(N)(=O)=O: N[N-]c1cc(O)cc(C=Cc2nnn[nH]2)c1S(N)(=O)=O; 254.7
NNc1cc([O])cc(C=Cc2nnn[nH]2)c1S(N)(=O)=O: NNc1cc([O-])cc(C=Cc2nnn[nH]2)c1S(N)(=O)=O; 347.1
NNc1cc(O)cc(C=CC2=NN=N[N]2)c1S(N)(=O)=O: NNc1cc(O)cc(C=Cc2nnn[n-]2)c1S(N)(=O)=O; 402.5
[NH]S(=O)(=O)c1c(C=Cc2nnn[nH]2)cc(O)cc1NN: [NH-]S(=O)(=O)c1c(C=Cc2nnn[nH]2)cc(O)cc1NN; 414.0
[NH]Nc1cc(O)on1: [NH-]Nc1cc(O)on1; 71.1
N[N]c1cc(O)on1: N[N-]c1cc(O)on1; 128.4
NNc1cc([O])on1: NNc1cc([O-])on1; 265.4
[NH]Nc1cc2ccccc2cn1: [NH-]Nc1cc2ccccc2cn1; 92.8
N[N]c1cc2ccccc2cn1: N[N-]c1cc2ccccc2cn1; 135.1
[NH]Nc1ccc(B(O)O)cc1: [NH-]Nc1ccc(B(O)O)cc1; 77.7
N[N]c1ccc(B(O)O)cc1: N[N-]c1ccc(B(O)O)cc1; 135.1
NNc1ccc(B([O])O)cc1: NNc1ccc(B([O-])O)cc1; 315.4
[NH]Nc1ccc(CO)cc1F: [NH-]Nc1ccc(CO)cc1F; 89.5
N[N]c1ccc(CO)cc1F: N[N-]c1ccc(CO)cc1F; 149.6
NNc1ccc(C[O])cc1F: NNc1ccc(C[O-])cc1F; 218.9
[NH]Nc1ccc(F)cc1: [NH-]Nc1ccc(F)cc1; 62.8
N[N]c1ccc(F)cc1: N[N-]c1ccc(F)cc1; 115.5
[NH]Nc1ccc(NS(=O)(=O)C23NCSCC2CCCCO3)cc1: [NH-]Nc1ccc(NS(=O)(=O)C23NCSCC2CCCCO3)cc1; 101.2
N[N]c1ccc(NS(=O)(=O)C23NCSCC2CCCCO3)cc1: N[N-]c1ccc(NS(=O)(=O)C23NCSCC2CCCCO3)cc1; 165.4
NNc1ccc([N]S(=O)(=O)C23NCSCC2CCCCO3)cc1: NNc1ccc([N-]S(=O)(=O)C23NCSCC2CCCCO3)cc1; 288.8
N[N]c1ccc(S)nc1: N[N-]c1ccc(S)nc1; 150.4
NNc1ccc([S])nc1: NNc1ccc([S-])nc1; 232.6
[NH]Nc1ccc[nH]1: [NH-]Nc1ccc[nH]1; 59.7
N[N]c1ccc[nH]1: N[N-]c1ccc[nH]1; 68.3
NNC1=CC=C[N]1: NNc1ccc[n-]1; 170.3